Computed reaction thermochemistry (gas phase, 298.15 K, from a machine-learned potential, ±0.03 eV)

reaction	type	reaction enthalpy (eV)	ΔG (eV)
CN(C)N1CCC(Cl)CC1=O + water, O -> CN(C)N1CCC(O)CC1=O + hydrogen chloride, Cl	exchange of chlorine for hydroxyl	0.207	0.223
CN(C)N1CCC(Cl)CC1=O -> CN(C)N1CC=CCC1=O + hydrogen chloride, Cl	loss of hydrogen chloride	0.629	0.132
CN(C)N1CCC(Cl)CC1=O -> CN(C)N1CCC=CC1=O + hydrogen chloride, Cl	loss of hydrogen chloride	0.608	0.133
CN(C)N1CCC(Cl)CC1=O + chlorine, ClCl -> CN(C)N1CC(Cl)C(Cl)CC1=O + hydrogen chloride, Cl	chlorination of a saturated carbon	-1.261	-1.229
CN(C)N1CCC(Cl)CC1=O + chlorine, ClCl -> CN(C)N1CCC(Cl)(Cl)CC1=O + hydrogen chloride, Cl	chlorination of a saturated carbon	-1.224	-1.188
COC(=O)c1cccc2c1NCCC([N+](=O)[O-])S2 + nitric acid, O[N+](=O)[O-] -> COC(=O)c1cc([N+](=O)[O-])cc2c1NCCC([N+](=O)[O-])S2 + water, O	nitration of the aromatic ring with nitric acid	-1.340	-1.281
COC(=O)c1cccc2c1NCCC([N+](=O)[O-])S2 + methane, C -> methyl formate, COC=O + Cc1cccc2c1NCCC([N+](=O)[O-])S2	exchange of groups with methane	0.486	0.372
COC(=O)c1cccc2c1NCCC([N+](=O)[O-])S2 + water, O -> methanol, CO + O=C(O)c1cccc2c1NCCC([N+](=O)[O-])S2	hydrolysis of the C(=O)-O bond	0.194	0.131
COC(=O)c1cccc2c1NCCC([N+](=O)[O-])S2 + hydrogen peroxide, OO -> COC(=O)c1cccc2c1NCCC([N+](=O)[O-])S2=O + water, O	oxidation of the sulfur atom with hydrogen peroxide	-2.142	-2.079
COC(=O)c1cccc2c1NCCC([N+](=O)[O-])S2 + chlorine, ClCl -> COC(=O)c1cccc2c1NCC(Cl)C([N+](=O)[O-])S2 + hydrogen chloride, Cl	chlorination of a saturated carbon	-1.238	-1.204
COC(=O)c1cccc2c1NCCC([N+](=O)[O-])S2 + chlorine, ClCl -> COC(=O)c1c(Cl)ccc2c1NCCC([N+](=O)[O-])S2 + hydrogen chloride, Cl	chlorination of the aromatic ring	-0.991	-0.980
COC(=O)c1cccc2c1NCCC([N+](=O)[O-])S2 + 3 hydrogen, [H][H] -> COC(=O)c1cccc2c1NCCC(N)S2 + 2 water, O	reduction of the nitro group with hydrogen	-4.690	-4.559
COC(=O)c1cccc2c1NCCC([N+](=O)[O-])S2 + chlorine, ClCl -> COC(=O)c1ccc(Cl)c2c1NCCC([N+](=O)[O-])S2 + hydrogen chloride, Cl	chlorination of the aromatic ring	-1.224	-1.205
CSc1ccc2cc(CO)oc2c1 + chlorine, ClCl -> CSc1cc2oc(CO)cc2cc1Cl + hydrogen chloride, Cl	chlorination of the aromatic ring	-1.176	-1.154
CSc1ccc2cc(CO)oc2c1 + nitric acid, O[N+](=O)[O-] -> CSc1ccc2cc(CO)oc2c1[N+](=O)[O-] + water, O	nitration of the aromatic ring with nitric acid	-0.962	-0.908
CSc1ccc2cc(CO)oc2c1 + chlorine, ClCl -> CSc1ccc2cc(C(O)Cl)oc2c1 + hydrogen chloride, Cl	chlorination of a saturated carbon	-1.367	-1.328
CSc1ccc2cc(CO)oc2c1 + chlorine, ClCl -> CSc1ccc2cc(CO)oc2c1Cl + hydrogen chloride, Cl	chlorination of the aromatic ring	-1.143	-1.123
CSc1ccc2cc(CO)oc2c1 + chlorine, ClCl -> OCc1cc2ccc(SCCl)cc2o1 + hydrogen chloride, Cl	chlorination of a saturated carbon	-1.160	-1.129
CSc1ccc2cc(CO)oc2c1 + nitric acid, O[N+](=O)[O-] -> CSc1ccc2c([N+](=O)[O-])c(CO)oc2c1 + water, O	nitration of the aromatic ring with nitric acid	-1.269	-1.171
CSc1ccc2cc(CO)oc2c1 + hydrogen peroxide, OO -> CS(=O)c1ccc2cc(CO)oc2c1 + water, O	oxidation of the sulfur atom with hydrogen peroxide	-2.219	-2.157
CSc1ccc2cc(CO)oc2c1 + methane, C -> methanol, CO + CSc1ccc2cc(C)oc2c1	exchange of groups with methane	0.171	0.075